Reaction energies (calculated, gas phase, 298.15 K, ±3 kJ/mol)

reaction,type,heat of reaction (kJ/mol)
CC(CC=O)c1ccc(C#N)cc1 + O (water) ⇌ CC(CC(O)O)c1ccc(C#N)cc1,hydration of the carbonyl group,-33
CC(CC=O)c1ccc(C#N)cc1 + OO (hydrogen peroxide) ⇌ CC(CC(=O)O)c1ccc(C#N)cc1 + O (water),oxidation of the C(=O)-H group with hydrogen peroxide,-372
NC(=O)c1cc(S)cc(CO)c1 + O[N+](=O)[O-] (nitric acid) ⇌ NC(=O)c1cc(CO)cc(S)c1[N+](=O)[O-] + O (water),nitration of the aromatic ring with nitric acid,-96
NC(=O)c1cc(S)cc(CO)c1 + C (methane) ⇌ CO (methanol) + Cc1cc(S)cc(C(N)=O)c1,exchange of groups with methane,19
CSC1CCN(C#N)C(=O)C1 + ClCl (chlorine) ⇌ N#CN1CCC(SCCl)CC1=O + Cl (hydrogen chloride),chlorination of a saturated carbon,-113
CSC1CCN(C#N)C(=O)C1 + OO (hydrogen peroxide) ⇌ CS(=O)C1CCN(C#N)C(=O)C1 + O (water),oxidation of the sulfur atom with hydrogen peroxide,-217
C#CCCCC(=O)OC + O (water) ⇌ C#CCCCC(=O)O + CO (methanol),hydrolysis of the C(=O)-O bond,20
C#CCCCC(=O)OC + ClCl (chlorine) ⇌ C#CCCC(Cl)C(=O)OC + Cl (hydrogen chloride),chlorination of a saturated carbon,-109
OC=CC=Cc1cccs1 + C (methane) ⇌ C=Cc1cccs1 (2-vinylthiophene) + CC=CO,exchange of groups with methane,41
OC=CC=Cc1cccs1 + O (water) ⇌ OC(O)CC=Cc1cccs1,addition of water to the C=C bond,-50
c1cc2c(cn1)SCCC2 + ClCl (chlorine) ⇌ ClC1CCc2ccncc2S1 + Cl (hydrogen chloride),chlorination of a saturated carbon,-121
c1cc2c(cn1)SCCC2 + O[N+](=O)[O-] (nitric acid) ⇌ O=[N+]([O-])c1cncc2c1CCCS2 + O (water),nitration of the aromatic ring with nitric acid,-111
O=C(OCBr)C(O)Br + N (ammonia) ⇌ NC(O)C(=O)OCBr + Br (hydrogen bromide),exchange of bromine for amino,-2
O=C(OCBr)C(O)Br + Cl (hydrogen chloride) ⇌ O=C(OCCl)C(O)Br + Br (hydrogen bromide),exchange of bromine for chlorine,6
CC(C)(C)C1CCC(CN)CC1 + ClCl (chlorine) ⇌ CC(C)(C)C1CCC(CN)CC1Cl + Cl (hydrogen chloride),chlorination of a saturated carbon,-120
CC(C)(C)C1CCC(CN)CC1 + C (methane) ⇌ CC(C)C (isobutane) + CC1CCC(CN)CC1,exchange of groups with methane,7